Bond lengths and angles (computed, gas phase, atoms numbered as in the SMILES, hydrogens last)

NC[C@@H]1CC[C@H](C(F)(F)F)CC1

bond: length (Å)
N1-C2: 1.461
C2-C3: 1.527
C3-C4: 1.530
C4-C5: 1.527
C5-C6: 1.528
C6-C7: 1.508
C7-F8: 1.341
C7-F9: 1.341
C7-F10: 1.340
C6-C11: 1.528
C11-C12: 1.526
C12-C3: 1.530
N1-H13: 1.010
N1-H14: 1.012
C2-H15: 1.091
C2-H16: 1.097
C3-H17: 1.096
C4-H18: 1.093
C4-H19: 1.092
C5-H20: 1.092
C5-H21: 1.090
C6-H22: 1.094
C11-H23: 1.090
C11-H24: 1.092
C12-H25: 1.094
C12-H26: 1.088

angle: value (degrees)
N1-C2-C3: 110.7
C2-C3-C4: 111.3
C2-C3-C12: 112.7
C4-C3-C12: 110.1
C3-C4-C5: 112.6
C4-C5-C6: 110.3
C5-C6-C7: 111.1
C5-C6-C11: 111.2
C7-C6-C11: 111.3
C6-C7-F8: 111.8
C6-C7-F9: 112.3
C6-C7-F10: 111.8
F8-C7-F9: 106.8
F8-C7-F10: 106.8

NC[C@@H]1CC[C@@H](C(F)(F)F)CC1

bond: length (Å)
N1-C2: 1.462
C2-C3: 1.521
C3-C4: 1.525
C4-C5: 1.525
C5-C6: 1.527
C6-C7: 1.508
C7-F8: 1.341
C7-F9: 1.341
C7-F10: 1.340
C6-C11: 1.527
C11-C12: 1.524
C12-C3: 1.525
N1-H13: 1.010
N1-H14: 1.012
C2-H15: 1.093
C2-H16: 1.097
C3-H17: 1.099
C4-H18: 1.092
C4-H19: 1.096
C5-H20: 1.090
C5-H21: 1.093
C6-H22: 1.094
C11-H23: 1.090
C11-H24: 1.093
C12-H25: 1.088
C12-H26: 1.096

angle: value (degrees)
N1-C2-C3: 111.0
C2-C3-C4: 110.9
C2-C3-C12: 111.9
C4-C3-C12: 110.1
C3-C4-C5: 111.9
C4-C5-C6: 110.6
C5-C6-C7: 111.1
C5-C6-C11: 111.0
C7-C6-C11: 111.2
C6-C7-F8: 112.3
C6-C7-F9: 111.9
C6-C7-F10: 111.8
F8-C7-F9: 106.8
F8-C7-F10: 106.9

NC[C@@H]1CC[C@H](C=O)CC1

bond: length (Å)
N1-C2: 1.458
C2-C3: 1.528
C3-C4: 1.526
C4-C5: 1.525
C5-C6: 1.532
C6-C7: 1.509
C7=O8: 1.207
C6-C9: 1.524
C9-C10: 1.527
C10-C3: 1.525
N1-H11: 1.012
N1-H12: 1.011
C2-H13: 1.093
C2-H14: 1.092
C3-H15: 1.099
C4-H16: 1.096
C4-H17: 1.092
C5-H18: 1.092
C5-H19: 1.093
C6-H20: 1.097
C7-H21: 1.108
C9-H22: 1.089
C9-H23: 1.093
C10-H24: 1.091
C10-H25: 1.094

angle: value (degrees)
N1-C2-C3: 116.9
C2-C3-C4: 110.3
C2-C3-C10: 112.4
C4-C3-C10: 109.7
C3-C4-C5: 111.8
C4-C5-C6: 111.3
C5-C6-C7: 109.8
C5-C6-C9: 111.8
C7-C6-C9: 112.7
C6-C7-O8: 125.4
C6-C9-C10: 112.1
C9-C10-C3: 112.1

NC[C@@H]1CC[C@H](Cc2ccccc2)CC1

bond: length (Å)
N1-C2: 1.462
C2-C3: 1.527
C3-C4: 1.530
C4-C5: 1.527
C5-C6: 1.526
C6-C7: 1.532
C7-C8: 1.504
C8:C9: 1.396
C9:C10: 1.389
C10:C11: 1.392
C11:C12: 1.390
C12:C13: 1.392
C6-C14: 1.526
C14-C15: 1.526
C15-C3: 1.530
C13:C8: 1.394
N1-H16: 1.011
N1-H17: 1.012
C2-H18: 1.090
C2-H19: 1.097
C3-H20: 1.096
C4-H21: 1.093
C4-H22: 1.094
C5-H23: 1.093
C5-H24: 1.095
C6-H25: 1.098
C7-H26: 1.093
C7-H27: 1.093
C9-H28: 1.083
C10-H29: 1.081
C11-H30: 1.081
C12-H31: 1.081
C13-H32: 1.083
C14-H33: 1.091
C14-H34: 1.095
C15-H35: 1.089
C15-H36: 1.094

angle: value (degrees)
N1-C2-C3: 110.7
C2-C3-C4: 111.2
C2-C3-C15: 112.7
C4-C3-C15: 110.1
C3-C4-C5: 112.4
C4-C5-C6: 111.5
C5-C6-C7: 110.8
C5-C6-C14: 110.1
C7-C6-C14: 112.1
C6-C7-C8: 113.3
C7-C8-C9: 120.1
C7-C8-C13: 121.5
C9-C8-C13: 118.4
C8-C9-C10: 121.0

NC[C@@H]1CC[C@@H](Cc2ccccc2)CC1

bond: length (Å)
N1-C2: 1.459
C2-C3: 1.528
C3-C4: 1.526
C4-C5: 1.525
C5-C6: 1.526
C6-C7: 1.532
C7-C8: 1.504
C8:C9: 1.396
C9:C10: 1.389
C10:C11: 1.392
C11:C12: 1.390
C12:C13: 1.392
C6-C14: 1.526
C14-C15: 1.525
C15-C3: 1.525
C13:C8: 1.394
N1-H16: 1.011
N1-H17: 1.012
C2-H18: 1.093
C2-H19: 1.092
C3-H20: 1.099
C4-H21: 1.096
C4-H22: 1.092
C5-H23: 1.091
C5-H24: 1.096
C6-H25: 1.097
C7-H26: 1.093
C7-H27: 1.093
C9-H28: 1.083
C10-H29: 1.081
C11-H30: 1.081
C12-H31: 1.081
C13-H32: 1.083
C14-H33: 1.092
C14-H34: 1.096
C15-H35: 1.096
C15-H36: 1.092

angle: value (degrees)
N1-C2-C3: 117.0
C2-C3-C4: 110.5
C2-C3-C15: 112.3
C4-C3-C15: 109.8
C3-C4-C5: 112.1
C4-C5-C6: 111.6
C5-C6-C7: 112.0
C5-C6-C14: 110.0
C7-C6-C14: 110.8
C6-C7-C8: 113.2
C7-C8-C9: 120.1
C7-C8-C13: 121.5
C9-C8-C13: 118.4
C8-C9-C10: 121.0

NC[C@@H]1CC[C@H](Cl)CC1

bond: length (Å)
N1-C2: 1.462
C2-C3: 1.521
C3-C4: 1.526
C4-C5: 1.523
C5-C6: 1.520
C6-Cl7: 1.807
C6-C8: 1.520
C8-C9: 1.524
C9-C3: 1.526
N1-H10: 1.012
N1-H11: 1.011
C2-H12: 1.097
C2-H13: 1.092
C3-H14: 1.099
C4-H15: 1.089
C4-H16: 1.093
C5-H17: 1.090
C5-H18: 1.095
C6-H19: 1.087
C8-H20: 1.095
C8-H21: 1.089
C9-H22: 1.092
C9-H23: 1.093

angle: value (degrees)
N1-C2-C3: 111.1
C2-C3-C4: 111.8
C2-C3-C9: 110.8
C4-C3-C9: 110.1
C3-C4-C5: 111.4
C4-C5-C6: 112.4
C5-C6-Cl7: 109.8
C5-C6-C8: 111.8
Cl7-C6-C8: 109.6
C6-C8-C9: 112.4
C8-C9-C3: 111.6